# Deprotonation enthalpies (computed, isolated molecules, 298.15 K, ±2 kJ/mol)

## Nc1cccc(C=CCCl)c1

ion formed: atom; deprotonation enthalpy (kJ/mol)
- [NH-]c1cccc(C=CCCl)c1: N; 1510

## COC(=O)CC(=NC[N+](=O)[O-])OC

- COC(=O)[CH-]C(=NC[N+](=O)[O-])OC: C; 1414
- COC(=O)CC(=N[CH-][N+](=O)[O-])OC: C; 1448